**Computed bond dissociation enthalpies of [C-]#[N+]CC=C (gas phase, 298.15 K, from a machine-learned potential, ±1.7 kJ/mol)**

| bond | radicals formed | bond dissociation enthalpy (kJ/mol) |
| --- | --- | --- |
| C-C | [C-]#[N+][CH2] + [CH]=C (vinyl radical) | 397.4 |
| C-H | [C-]#[N+][CH]C=C + [H] (hydrogen atom) | 340.7 |
| C-H | [C-]#[N+]C[C]=C + [H] (hydrogen atom) | 462.3 |
| C-H | [C-]#[N+]CC=[CH] + [H] (hydrogen atom) | 470.8 |